# Electron affinities of radicals (calculated, isolated molecules, 298.15 K, machine-learned potential, ±0.03 eV)

| radical | anion | electron affinity (eV) |
| --- | --- | --- |
| CC(=O)[C](O)C(O)Cc1ccccc1 | CC(=O)[C-](O)C(O)Cc1ccccc1 | 1.851 |
| [CH2]C(=O)C(O)C(O)Cc1ccccc1 | [CH2-]C(=O)C(O)C(O)Cc1ccccc1 | 2.637 |
| CC(=O)C([O])C(O)Cc1ccccc1 | CC(=O)C([O-])C(O)Cc1ccccc1 | 2.968 |
| CC(=O)C(O)C([O])Cc1ccccc1 | CC(=O)C(O)C([O-])Cc1ccccc1 | 3.116 |